## Geometry and vibrations of BrC1=CCC[C@H]1Cc1ccccc1, C12H13Br (computed, isolated molecules, Å, at the energy minimum)

26
BrC1=CCC[C@H]1Cc1ccccc1
Br 2.973 0.971 -2.049
C 1.358 1.390 -1.179
C 0.184 1.552 -1.783
C -0.896 1.797 -0.764
C -0.102 2.087 0.526
C 1.298 1.467 0.322
C 1.488 0.092 0.994
C 0.409 -0.900 0.658
C -0.674 -1.096 1.516
C -1.704 -1.969 1.183
C -1.662 -2.666 -0.019
C -0.580 -2.494 -0.876
C 0.447 -1.620 -0.539
H 0.016 1.472 -2.846
H -1.523 0.907 -0.663
H -1.547 2.627 -1.039
H -0.597 1.698 1.414
H 0.005 3.164 0.647
H 2.082 2.124 0.702
H 1.513 0.249 2.074
H 2.463 -0.303 0.702
H -0.707 -0.562 2.457
H -2.534 -2.106 1.861
H -2.460 -3.347 -0.280
H -0.534 -3.042 -1.807
H 1.286 -1.491 -1.210

Vibrational wavenumbers, cm⁻¹: 40, 63, 74, 126, 152, 220, 252, 286, 330, 361, 405, 417, 491, 532, 604, 629, 709, 717, 749, 775, 810, 837, 854, 863, 901, 922, 934, 954, 990, 1001, 1006, 1019, 1045, 1050, 1069, 1087, 1108, 1170, 1173, 1200, 1201, 1230, 1236, 1269, 1278, 1320, 1328, 1338, 1357, 1368, 1390, 1484, 1487, 1491, 1502, 1533, 1630, 1653, 1666, 3034, 3038, 3053, 3066, 3085, 3088, 3115, 3167, 3174, 3184, 3194, 3205, 3219
Zero-point energy: 136.3 kcal/mol
Entropy at 298.15 K (vibrations below 60 cm^-1 counted as 60): 451.4 J/(mol K)
Rotational constants (GHz): 1.069, 0.388, 0.345